# Electron affinities of radicals (computed, isolated molecules, 298.15 K, ±0.5 kcal/mol)

radical: anion, electron affinity (kcal/mol)
COCC[C](C)C#N: COCC[C-](C)C#N, 29.1
CSC1CCC([Si](C)(C)C)[N]C1: CSC1CCC([Si](C)(C)C)[N-]C1, 29.7
NCCC=CC(=O)[CH]CO: NCCC=CC(=O)[CH-]CO, 55.0
NCCC=CC(=O)CC[O]: NCCC=CC(=O)CC[O-], 60.0